## Tautomeric equilibria (computed, isolated molecules, 298.15 K, ±1.7 kJ/mol)

{"tautomer_a": "COC(=O)CC(C)OC", "tautomer_b": "COC(O)=CC(C)OC", "delta_h_a_to_b_kj_per_mol": 98.8, "delta_g_a_to_b_kj_per_mol": 101.1}
{"tautomer_a": "COC(=O)CC(C)S", "tautomer_b": "COC(O)=CC(C)S", "delta_h_a_to_b_kj_per_mol": 108.3, "delta_g_a_to_b_kj_per_mol": 106.9}
{"tautomer_a": "COC(C)CC(=O)O", "tautomer_b": "COC(C)C=C(O)O", "delta_h_a_to_b_kj_per_mol": 87.6, "delta_g_a_to_b_kj_per_mol": 91.0}
{"tautomer_a": "COC(C)CC(N)=O", "tautomer_b": "COC(C)CC(=N)O", "delta_h_a_to_b_kj_per_mol": 49.2, "delta_g_a_to_b_kj_per_mol": 50.9}
{"tautomer_a": "COC(C)CC(N)=O", "tautomer_b": "COC(C)C=C(N)O", "delta_h_a_to_b_kj_per_mol": 84.8, "delta_g_a_to_b_kj_per_mol": 87.2}
{"tautomer_a": "COC(C)CNC(C)=O", "tautomer_b": "C=C(O)NCC(C)OC", "delta_h_a_to_b_kj_per_mol": 104.5, "delta_g_a_to_b_kj_per_mol": 111.8}
{"tautomer_a": "COC(C)CNC(C)=O", "tautomer_b": "COC(C)CN=C(C)O", "delta_h_a_to_b_kj_per_mol": 50.6, "delta_g_a_to_b_kj_per_mol": 56.4}
{"tautomer_a": "COCC(C)NC(C)=O", "tautomer_b": "COCC(C)N=C(C)O", "delta_h_a_to_b_kj_per_mol": 49.7, "delta_g_a_to_b_kj_per_mol": 54.1}
{"tautomer_a": "COCC(C)NC(C)=O", "tautomer_b": "C=C(O)NC(C)COC", "delta_h_a_to_b_kj_per_mol": 104.8, "delta_g_a_to_b_kj_per_mol": 110.9}